Computed dissociation curves of C=O and C=O, O···C (gas phase, molecules kept rigid in the shapes that they have in contact, zero with the same shapes far apart, from a machine-learned potential, ±0.4 kJ/mol)

distance (Å)  interaction energy (kJ/mol)
2.31          -7.1
2.51          -16.5
2.71          -18.8
2.91          -17.7
3.11          -15.5
3.41          -11.9
3.71          -9.0
4.21          -5.7
4.71          -3.9
5.71          -1.9
6.71          -1.1
8.71          -0.5